**Calculated electron affinities of radicals (isolated molecules, 298.15 K, from a machine-learned potential, ±0.7 kcal/mol)**

radical                                anion                                   electron affinity (kcal/mol)
CCc1cnc2ccc(C(=O)NC3=C[N]N=C3)cc2c1F   CCc1cnc2ccc(C(=O)Nc3cn[n-]c3)cc2c1F     66.7
CCc1cnc2ccc(C(=O)[N]c3cn[nH]c3)cc2c1F  CCc1cnc2ccc(C(=O)[N-]c3cn[nH]c3)cc2c1F  68.0